Conformers (calculated, gas phase, atoms numbered as in the SMILES, hydrogens last, machine-learned potential, ±0.1 kcal/mol)

**Nc1cccc(NCNO)n1**

| conformer | shape | relative energy (kcal/mol) |
| --- | --- | --- |
| 1 | H12-N1-C2-C3 27°; C5-C6-N7-C8 167°; C6-N7-C8-N9 -64°; N7-C8-N9-O10 -54°; C8-N9-O10-H21 -126° | 0.00 |
| 2 | H12-N1-C2-C3 -28°; C5-C6-N7-C8 168°; C6-N7-C8-N9 -65°; N7-C8-N9-O10 -54°; C8-N9-O10-H21 -126° | 0.13 |
| 3 | H12-N1-C2-C3 -163°; C5-C6-N7-C8 -22°; C6-N7-C8-N9 -66°; N7-C8-N9-O10 -58°; C8-N9-O10-H21 -126° | 1.83 |
| 4 | H12-N1-C2-C3 25°; C5-C6-N7-C8 157°; C6-N7-C8-N9 87°; N7-C8-N9-O10 -81°; C8-N9-O10-H21 36°; hydrogen bond O10-H···N11 1.84 Å | 2.74 |

**N#C[C@H]1CCC[C@@H](N)C1**

| conformer | shape | relative energy (kcal/mol) |
| --- | --- | --- |
| 1 | C6-C7-N8-H18 64°; C2 on C3 axial; N8 on C7 axial | 0.00 |
| 2 | C6-C7-N8-H18 176°; C2 on C3 axial; N8 on C7 axial | 0.64 |
| 3 | C6-C7-N8-H18 -177° | 4.48 |
| 4 | C6-C7-N8-H18 -178° | 4.54 |
| 5 | C6-C7-N8-H18 -65° | 4.58 |

**COC(=O)c1coc(C(F)(F)F)n1**

| conformer | shape | relative energy (kcal/mol) |
| --- | --- | --- |
| 1 | C1-O2-C3-O4 0°; O2-C3-C5-C6 179°; O7-C8-C9-F10 -60° | 0.00 |
| 2 | C1-O2-C3-O4 0°; O2-C3-C5-C6 0°; O7-C8-C9-F10 -180° | 0.60 |
| 3 | C1-O2-C3-O4 -173°; O2-C3-C5-C6 -173°; O7-C8-C9-F10 -61° | 7.77 |

**CC(C)(C)C/C=C\c1cccc([N+](=O)[O-])c1**

| conformer | shape | relative energy (kcal/mol) |
| --- | --- | --- |
| 1 | C1-C2-C5-C6 62°; C2-C5-C6-C7 127°; C6-C7-C8-C9 -138°; C11-C12-N13-O14 -1° | 0.00 |
| 2 | C1-C2-C5-C6 177°; C2-C5-C6-C7 106°; C6-C7-C8-C9 -130°; C11-C12-N13-O14 179° | 0.10 |
| 3 | C1-C2-C5-C6 61°; C2-C5-C6-C7 -120°; C6-C7-C8-C9 -48°; C11-C12-N13-O14 -177° | 0.19 |
| 4 | C1-C2-C5-C6 178°; C2-C5-C6-C7 -135°; C6-C7-C8-C9 -39°; C11-C12-N13-O14 -180° | 0.20 |
| 5 | C1-C2-C5-C6 -177°; C2-C5-C6-C7 -105°; C6-C7-C8-C9 -56°; C11-C12-N13-O14 179° | 0.24 |